# Bond dissociation enthalpies of CC(=O)CCCCN, computed (isolated molecules, 298.15 K, from a machine-learned potential, ±0.02 eV)

bond: radicals formed; bond dissociation enthalpy (eV)
- C-C: [CH3] + NCCCC[C]=O; 3.675
- C-C: C[C]=O + [CH2]CCCN; 3.657
- C-C: [CH2]C(C)=O + [CH2]CCN; 3.656
- C-C: [CH2]CC(C)=O + [CH2]CN; 3.890
- C-C: [CH2]CCC(C)=O + [CH2]N; 3.573
- C-N: [CH2]CCCC(C)=O + [NH2]; 3.717
- C-H: [CH2]C(=O)CCCCN + [H]; 4.198
- C-H: CC(=O)[CH]CCCN + [H]; 3.983
- C-H: CC(=O)C[CH]CCN + [H]; 4.266
- C-H: CC(=O)CC[CH]CN + [H]; 4.295
- C-H: CC(=O)CCC[CH]N + [H]; 3.969
- N-H: CC(=O)CCCC[NH] + [H]; 4.286